# Calculated proton affinities (isolated molecules, 298.15 K, machine-learned potential, ±2 kJ/mol)

## CCSc1cccnc1

ion formed,atom,proton affinity (kJ/mol)
CCSc1ccc[nH+]c1,N,944.5
CC[SH+]c1cccnc1,S,829.4

## CCSc1nc(C)co1

ion formed,atom,proton affinity (kJ/mol)
CCSc1[nH+]c(C)co1,N,928.6
CC[SH+]c1nc(C)co1,S,800.0

## CCSc1nnc(O)s1

ion formed,atom,proton affinity (kJ/mol)
CCSc1[nH+]nc(O)s1,N,911.6
CCSc1n[nH+]c(O)s1,N,896.1
CC[SH+]c1nnc(O)s1,S,792.6
CCSc1nnc([OH2+])s1,O,674.3

## CC[Si](C)(C)C1CS1

ion formed,atom,proton affinity (kJ/mol)
CC[Si](C)(C)C1C[SH+]1,S,852.9